Bond lengths and angles of CC(C)CC#CCS(C)(=O)=O, computed (isolated molecules, atoms numbered as in the SMILES, hydrogens last):

{"bond": "C1-C2", "length_angstrom": 1.522}
{"bond": "C2-C3", "length_angstrom": 1.523}
{"bond": "C2-C4", "length_angstrom": 1.538}
{"bond": "C4-C5", "length_angstrom": 1.462}
{"bond": "C5#C6", "length_angstrom": 1.206}
{"bond": "C6-C7", "length_angstrom": 1.451}
{"bond": "C7-S8", "length_angstrom": 1.795}
{"bond": "S8-C9", "length_angstrom": 1.765}
{"bond": "S8=O10", "length_angstrom": 1.433}
{"bond": "S8=O11", "length_angstrom": 1.432}

{"angle": "C1-C2-C3", "value_degrees": 110.8}
{"angle": "C1-C2-C4", "value_degrees": 111.2}
{"angle": "C3-C2-C4", "value_degrees": 111.2}
{"angle": "C2-C4-C5", "value_degrees": 112.2}
{"angle": "C4-C5-C6", "value_degrees": 176.5}
{"angle": "C5-C6-C7", "value_degrees": 175.2}
{"angle": "C6-C7-S8", "value_degrees": 111.6}
{"angle": "C7-S8-C9", "value_degrees": 103.4}
{"angle": "C7-S8-O10", "value_degrees": 106.6}
{"angle": "C7-S8-O11", "value_degrees": 108.3}
{"angle": "C9-S8-O10", "value_degrees": 108.7}
{"angle": "C9-S8-O11", "value_degrees": 108.2}
{"angle": "O10-S8-O11", "value_degrees": 120.4}